Bonds broken and formed (computed, isolated molecules, 298.15 K, bond dissociation enthalpies in kJ/mol, ±1.8 kJ/mol)

C=CC=C (1,3-butadiene) + ClCl (chlorine) -> C=CC(=C)Cl + Cl (hydrogen chloride); broken C-H in C=CC=C (1,3-butadiene) 424.1, Cl-Cl in ClCl (chlorine) 242.0; formed C-Cl in C=CC(=C)Cl 360.6, H-Cl in Cl (hydrogen chloride) 431.1; ΔH 666.1 - 791.7 = -125.6 kJ/mol

C=CC=CBr + S (hydrogen sulfide) -> C=CS + C=CBr; broken C-C in C=CC=CBr 481.4, S-H in S (hydrogen sulfide) 380.5; formed C-S in C=CS 360.7, C-H in C=CBr 460.6; ΔH 861.9 - 821.3 = 40.6 kJ/mol

C=CC=CC(F)F + Cl (hydrogen chloride) -> FC(F)C=CC=CCl + [H][H] (hydrogen); broken C-H in C=CC=CC(F)F 468.4, Cl-H in Cl (hydrogen chloride) 431.1; formed C-Cl in FC(F)C=CC=CCl 400.6, H-H in [H][H] (hydrogen) 435.4; ΔH 899.5 - 836.0 = 63.5 kJ/mol

C=CC=CCC + C (methane) -> CC=CC=CCC + [H][H] (hydrogen); broken C-H in C=CC=CCC 467.5, C-H in C (methane) 438.0; formed C-C in CC=CC=CCC 428.0, H-H in [H][H] (hydrogen) 435.4; ΔH 905.5 - 863.4 = 42.1 kJ/mol

C=CC=CCC(=O)O + O (water) -> C=CC=CCO + O=CO (formic acid); broken C-C in C=CC=CCC(=O)O 302.7, O-H in O (water) 496.4; formed C-O in C=CC=CCO 309.4, C-H in O=CO (formic acid) 411.6; ΔH 799.1 - 721.0 = 78.1 kJ/mol